**Conformers, computed (gas phase, atoms numbered as in the SMILES, hydrogens last, ±0.4 kJ/mol)**

C=CCNC(=S)NC=O:

conformer,shape,relative energy (kJ/mol)
1,C1-C2-C3-N4 122°; C2-C3-N4-C5 87°; C3-N4-C5-S6 2°; N4-C5-N7-C8 1°; C5-N7-C8-O9 -1°; hydrogen bond N4-H···O9 1.88 Å,0.0
2,C1-C2-C3-N4 -120°; C2-C3-N4-C5 -164°; C3-N4-C5-S6 1°; N4-C5-N7-C8 1°; C5-N7-C8-O9 0°; hydrogen bond N4-H···O9 1.89 Å,1.0
3,C1-C2-C3-N4 8°; C2-C3-N4-C5 -159°; C3-N4-C5-S6 0°; N4-C5-N7-C8 -1°; C5-N7-C8-O9 1°; hydrogen bond N4-H···O9 1.87 Å,1.5
4,C1-C2-C3-N4 -2°; C2-C3-N4-C5 -80°; C3-N4-C5-S6 -172°; N4-C5-N7-C8 -174°; C5-N7-C8-O9 -175°,23.2
5,C1-C2-C3-N4 117°; C2-C3-N4-C5 166°; C3-N4-C5-S6 -3°; N4-C5-N7-C8 -175°; C5-N7-C8-O9 -179°,24.9

C=CCNC(=S)NCC(=O)O:

conformer,shape,relative energy (kJ/mol)
1,C1-C2-C3-N4 -120°; C2-C3-N4-C5 -163°; C3-N4-C5-S6 7°; N4-C5-N7-C8 -177°; C5-N7-C8-C9 176°,0.0
2,C1-C2-C3-N4 129°; C2-C3-N4-C5 74°; C3-N4-C5-S6 -167°; N4-C5-N7-C8 -165°; C5-N7-C8-C9 83°,6.6
3,C1-C2-C3-N4 3°; C2-C3-N4-C5 84°; C3-N4-C5-S6 160°; N4-C5-N7-C8 176°; C5-N7-C8-C9 -75°,8.2
4,C1-C2-C3-N4 15°; C2-C3-N4-C5 -166°; C3-N4-C5-S6 -175°; N4-C5-N7-C8 -170°; C5-N7-C8-C9 88°,9.9
5,C1-C2-C3-N4 -12°; C2-C3-N4-C5 167°; C3-N4-C5-S6 -8°; N4-C5-N7-C8 12°; C5-N7-C8-C9 169°,12.9

C=CCNC(=S)NCF:

conformer,shape,relative energy (kJ/mol)
1,C1-C2-C3-N4 -118°; C2-C3-N4-C5 -168°; C3-N4-C5-S6 2°; N4-C5-N7-C8 -12°; C5-N7-C8-F9 75°,0.0
2,C1-C2-C3-N4 -10°; C2-C3-N4-C5 168°; C3-N4-C5-S6 -2°; N4-C5-N7-C8 14°; C5-N7-C8-F9 -76°,2.0
3,C1-C2-C3-N4 1°; C2-C3-N4-C5 80°; C3-N4-C5-S6 170°; N4-C5-N7-C8 -172°; C5-N7-C8-F9 84°,2.2
4,C1-C2-C3-N4 -9°; C2-C3-N4-C5 94°; C3-N4-C5-S6 6°; N4-C5-N7-C8 -167°; C5-N7-C8-F9 83°,6.7
5,C1-C2-C3-N4 119°; C2-C3-N4-C5 175°; C3-N4-C5-S6 174°; N4-C5-N7-C8 -170°; C5-N7-C8-F9 88°,10.0

C=CCNC(=S)NN(C)C:

conformer,shape,relative energy (kJ/mol)
1,C1-C2-C3-N4 120°; C2-C3-N4-C5 88°; C3-N4-C5-S6 3°; N4-C5-N7-N8 19°; C5-N7-N8-C9 95°,0.0
2,C1-C2-C3-N4 -119°; C2-C3-N4-C5 -152°; C3-N4-C5-S6 1°; N4-C5-N7-N8 19°; C5-N7-N8-C9 -142°,1.7
3,C1-C2-C3-N4 8°; C2-C3-N4-C5 -100°; C3-N4-C5-S6 -6°; N4-C5-N7-N8 -4°; C5-N7-N8-C9 119°,2.5
4,C1-C2-C3-N4 10°; C2-C3-N4-C5 -155°; C3-N4-C5-S6 5°; N4-C5-N7-N8 2°; C5-N7-N8-C9 117°,4.3
5,C1-C2-C3-N4 116°; C2-C3-N4-C5 -89°; C3-N4-C5-S6 -3°; N4-C5-N7-N8 -20°; C5-N7-N8-C9 -94°,4.5

C=CCNC(=S)NNC(C)=O:

conformer,shape,relative energy (kJ/mol)
1,C1-C2-C3-N4 123°; C2-C3-N4-C5 -74°; C3-N4-C5-S6 -171°; N4-C5-N7-N8 174°; C5-N7-N8-C9 -151°,0.0
2,C1-C2-C3-N4 4°; C2-C3-N4-C5 79°; C3-N4-C5-S6 172°; N4-C5-N7-N8 -175°; C5-N7-N8-C9 144°,0.5
3,C1-C2-C3-N4 -119°; C2-C3-N4-C5 -156°; C3-N4-C5-S6 4°; N4-C5-N7-N8 7°; C5-N7-N8-C9 -108°,3.9
4,C1-C2-C3-N4 7°; C2-C3-N4-C5 -96°; C3-N4-C5-S6 -5°; N4-C5-N7-N8 -12°; C5-N7-N8-C9 114°,4.5

C=CCNC(=S)Nc1ccc(C)cc1:

conformer,shape,relative energy (kJ/mol)
1,C1-C2-C3-N4 121°; C2-C3-N4-C5 85°; C3-N4-C5-S6 6°; N4-C5-N7-C8 1°; C5-N7-C8-C9 128°,0.0
2,C1-C2-C3-N4 119°; C2-C3-N4-C5 90°; C3-N4-C5-S6 8°; N4-C5-N7-C8 -1°; C5-N7-C8-C9 -119°,0.6
3,C1-C2-C3-N4 118°; C2-C3-N4-C5 159°; C3-N4-C5-S6 -4°; N4-C5-N7-C8 -1°; C5-N7-C8-C9 -128°,1.1
4,C1-C2-C3-N4 -8°; C2-C3-N4-C5 92°; C3-N4-C5-S6 6°; N4-C5-N7-C8 -1°; C5-N7-C8-C9 -56°,1.7
5,C1-C2-C3-N4 -10°; C2-C3-N4-C5 164°; C3-N4-C5-S6 -6°; N4-C5-N7-C8 3°; C5-N7-C8-C9 -129°,1.8